# Vibrations (computed, isolated molecules, harmonic)

## C[C@H](COC(F)(F)F)OC(=O)CB(O)O, C6H10BF3O5

Frequencies (harmonic, cm-1): 12, 20, 38, 45, 83, 102, 123, 153, 164, 202, 235, 263, 282, 348, 399, 418, 433, 441, 454, 506, 561, 594, 626, 628, 634, 706, 760, 769, 804, 864, 889, 896, 930, 968, 1000, 1033, 1049, 1118, 1124, 1156, 1159, 1188, 1190, 1192, 1268, 1300, 1318, 1344, 1385, 1390, 1394, 1420, 1447, 1450, 1466, 1499, 1508, 1517, 1749, 3037, 3057, 3065, 3087, 3126, 3135, 3138, 3158, 3706, 3857
Zero-point energy: 114.9 kcal/mol
Entropy at 298.15 K (vibrations below 60 cm^-1 counted as 60): 529.1 J/(mol K)
Rotational constants (GHz): 1.331, 0.210, 0.196

## C[C@H](COC(F)(F)F)OC(=O)C[C@H]1CO1, C8H11F3O4

Frequencies (harmonic, cm-1): 16, 19, 30, 50, 65, 99, 113, 143, 157, 220, 225, 242, 285, 353, 382, 414, 440, 458, 478, 495, 595, 626, 630, 687, 731, 830, 871, 877, 895, 902, 929, 964, 978, 1017, 1087, 1102, 1124, 1136, 1156, 1159, 1180, 1190, 1192, 1210, 1245, 1275, 1294, 1298, 1316, 1352, 1373, 1405, 1420, 1454, 1456, 1474, 1500, 1511, 1515, 1539, 1793, 3049, 3062, 3064, 3101, 3108, 3114, 3122, 3133, 3149, 3159, 3211
Zero-point energy: 123.3 kcal/mol
Entropy at 298.15 K (vibrations below 60 cm^-1 counted as 60): 529.6 J/(mol K)
Rotational constants (GHz): 1.161, 0.226, 0.203